A relaxed molecule: calculated positions (Å); atoms in no particular order

20
C6H11NOSi
H -0.659 -1.240 -0.989
C -0.023 -0.760 -0.244
H 1.680 1.041 -2.664
Si -2.452 -0.783 1.236
H -0.744 1.572 -0.743
H 3.093 0.734 -0.775
O -1.466 1.220 -0.204
H 0.382 -1.535 0.410
C 1.089 -0.012 -0.933
H -1.968 -1.886 2.085
H -0.020 0.312 -2.703
C -0.931 0.172 0.589
H -3.308 0.134 2.003
H -3.152 -1.312 0.054
C 2.378 0.165 -0.187
H 2.814 -0.810 0.040
C 0.902 0.483 -2.163
C -0.195 0.717 1.744
N 0.357 1.116 2.680
H 2.225 0.672 0.764

SMILES: C=C(C)C[C@@](O)([SiH3])C#N